Distorted molecules: computed positions (Å), relaxed positions (Å), forces (kcal/mol/Å, ±0.2) and work on the way back, half of force times distance (kcal/mol); atoms in the order of the SMILES, hydrogens last

# N#CCCc1cccc(C(=O)O)c1

22
positions, relaxed positions, forces, work
N -0.849 -3.860 -0.113 -0.901 -3.876 -0.236 -47.4 -374.6 -461.0 32.6
C -0.789 -3.232 0.685 -0.712 -3.163 0.653 59.6 362.1 415.5 8.1
C -0.433 -2.251 1.659 -0.424 -2.253 1.761 112.5 -111.3 43.4 2.8
C 0.960 -1.561 1.498 0.813 -1.387 1.477 -488.1 383.0 53.7 68.6
C 0.697 -0.499 0.376 0.605 -0.457 0.314 -25.0 69.7 -69.2 4.8
C 0.877 -0.807 -1.009 0.928 -0.846 -0.987 -13.0 52.9 35.4 -1.0
C 0.597 0.057 -2.121 0.696 0.005 -2.062 26.9 -53.2 6.3 2.9
C 0.023 1.289 -1.822 0.135 1.258 -1.854 64.1 -67.0 -221.4 8.2
C -0.120 1.605 -0.623 -0.191 1.654 -0.558 -96.0 140.0 173.9 12.5
C -0.843 2.883 -0.125 -0.783 2.983 -0.268 35.9 61.6 -142.3 14.3
O -1.131 3.451 0.853 -1.080 3.377 0.832 -16.3 -20.9 84.4 -0.5
O -0.912 3.686 -1.293 -0.965 3.731 -1.375 -61.7 77.0 23.3 2.4
C 0.096 0.910 0.442 0.043 0.800 0.516 25.6 -165.6 198.7 15.8
H -1.250 -1.745 1.843 -1.297 -1.621 1.925 -80.7 83.2 24.7 8.1
H -0.277 -2.929 2.553 -0.270 -2.849 2.661 -9.1 20.0 -7.8 0.3
H 1.610 -2.022 1.364 1.667 -2.038 1.289 413.1 -301.0 -79.7 17.2
H 0.966 -0.830 2.321 1.030 -0.811 2.376 18.6 -23.6 10.7 0.7
H 1.368 -1.693 -1.075 1.360 -1.824 -1.159 27.4 -62.3 -30.3 5.2
H 0.960 -0.352 -3.153 0.953 -0.311 -3.063 -25.3 29.4 44.6 2.7
H -0.007 1.964 -2.637 -0.045 1.926 -2.682 -17.1 15.7 -8.9 0.2
H -1.462 4.663 -1.001 -1.349 4.562 -1.070 58.3 -102.8 -22.8 9.3
H -0.377 1.242 1.544 -0.215 1.140 1.510 37.7 -12.4 -71.4 4.9

Sum of the work: 220.1 kcal/mol. Energy above the relaxed shape: 201.0 kcal/mol

# CN(CCF)C(=O)COC(F)(F)F

22
positions, relaxed positions, forces, work
C 1.586 -0.464 -0.182 1.584 -0.465 -0.224 -42.8 57.8 -81.3 1.7
N 0.202 -0.551 0.188 0.191 -0.577 0.171 -6.5 -18.4 5.0 0.2
C -0.352 -1.880 0.291 -0.373 -1.914 0.252 -6.0 -25.9 -29.7 1.1
C -0.299 -2.433 1.688 -0.358 -2.470 1.655 -51.1 -75.1 -47.2 3.7
F 0.973 -2.573 2.013 0.959 -2.607 2.086 61.3 -5.1 27.1 0.6
C -0.632 0.446 0.513 -0.620 0.449 0.507 42.4 -6.4 -9.1 0.3
O -1.734 0.230 0.909 -1.741 0.280 0.965 -61.5 -3.1 22.0 0.8
C -0.114 1.820 0.400 -0.106 1.872 0.320 12.1 59.7 -33.9 3.0
O 0.406 2.147 -0.959 0.456 2.130 -0.976 24.1 -20.4 10.1 0.7
C -0.467 2.378 -1.965 -0.441 2.361 -1.947 20.0 0.3 33.6 0.6
F 0.209 2.682 -3.073 0.220 2.543 -3.076 -7.4 -26.5 6.6 1.8
F -1.299 1.328 -2.109 -1.289 1.342 -2.112 8.1 20.2 -15.7 0.2
F -1.141 3.463 -1.669 -1.182 3.446 -1.711 -36.8 14.1 -1.7 0.7
H 1.658 -0.725 -1.284 1.706 -0.678 -1.286 5.3 12.5 26.0 0.4
H 1.952 0.542 0.003 1.961 0.534 -0.034 3.0 -2.6 -5.7 0.1
H 2.122 -1.127 0.330 2.172 -1.173 0.355 49.7 -61.1 50.7 3.3
H -1.391 -1.939 -0.070 -1.406 -1.881 -0.092 7.4 10.3 3.5 0.2
H 0.233 -2.538 -0.416 0.202 -2.561 -0.409 -9.6 12.4 20.8 0.1
H -0.796 -3.510 1.692 -0.822 -3.455 1.682 19.3 46.7 -1.7 1.0
H -0.811 -1.858 2.390 -0.867 -1.797 2.339 -17.4 27.6 25.4 0.7
H 0.701 2.085 1.097 0.695 2.088 1.022 -4.5 -10.4 -12.4 0.5
H -0.890 2.558 0.563 -0.942 2.537 0.516 -9.1 -6.8 7.3 0.1

Sum of the work: 21.7 kcal/mol. Energy above the relaxed shape: 21.6 kcal/mol

# CC(=O)O[C@@H](CF)[C@H]1CO1

19
positions, relaxed positions, forces, work
C 1.904 1.469 -1.708 1.950 1.443 -1.729 49.2 39.8 -72.6 1.4
C 1.261 0.456 -1.097 1.238 0.299 -1.075 -92.8 -281.9 58.9 23.8
O 1.216 -0.803 -1.546 1.181 -0.826 -1.498 6.5 136.3 37.4 -0.8
O 0.670 0.674 0.132 0.658 0.695 0.079 6.7 23.4 -21.1 0.8
C -0.112 -0.372 0.849 -0.077 -0.312 0.791 9.6 56.7 -48.7 3.3
C -0.008 -0.055 2.254 -0.007 0.031 2.255 20.6 101.7 -3.0 4.4
F -0.683 1.193 2.556 -0.645 1.236 2.497 12.3 -23.1 -11.8 0.1
C -1.513 -0.375 0.354 -1.494 -0.355 0.291 42.6 -80.6 -39.6 0.8
C -1.841 -1.335 -0.727 -1.900 -1.353 -0.692 -97.0 41.3 21.6 2.9
O -2.203 -1.571 0.668 -2.210 -1.519 0.699 -4.3 7.4 3.4 0.3
H 1.212 2.220 -1.876 1.240 2.237 -1.946 -26.8 40.9 -17.9 0.6
H 2.419 1.104 -2.600 2.421 1.098 -2.642 -9.4 6.4 2.8 -0.1
H 2.599 1.843 -1.057 2.696 1.846 -1.047 43.8 27.9 37.8 2.4
H 0.387 -1.252 0.656 0.387 -1.286 0.633 17.1 -51.7 -10.1 1.0
H 1.022 0.138 2.522 1.028 0.128 2.578 2.3 -9.9 8.9 0.3
H -0.535 -0.726 2.780 -0.513 -0.744 2.831 -30.0 -62.3 50.4 1.5
H -1.993 0.510 0.372 -2.045 0.574 0.373 -41.6 62.1 8.9 3.1
H -1.233 -2.064 -1.082 -1.153 -2.033 -1.081 51.1 -35.6 -24.0 1.5
H -2.802 -1.174 -1.336 -2.757 -1.157 -1.321 40.3 1.3 18.6 1.1

Sum of the work: 48.2 kcal/mol. Energy above the relaxed shape: 47.9 kcal/mol

# NC(=O)C(=O)c1cccs1

15
positions, relaxed positions, forces, work
N -2.820 1.512 0.709 -2.820 1.512 0.709 -0.9 -0.1 0.6 0.0
C -1.617 1.368 0.134 -1.617 1.368 0.134 1.4 0.4 -1.0 0.0
O -1.080 2.172 -0.605 -1.080 2.172 -0.605 -0.1 0.1 0.0 0.0
C -0.948 0.038 0.509 -0.948 0.038 0.509 0.1 -6.0 3.4 0.0
O -1.530 -0.725 1.262 -1.530 -0.725 1.262 0.9 1.4 -1.4 0.0
C 0.364 -0.263 -0.052 0.364 -0.263 -0.052 -15.0 51.7 -20.5 0.0
C 1.089 -1.357 0.152 1.048 -1.433 0.217 -64.8 -120.4 102.8 9.2
C 2.292 -1.498 -0.436 2.292 -1.498 -0.436 46.2 11.3 -32.1 0.0
C 2.529 -0.374 -1.190 2.529 -0.374 -1.190 8.4 8.3 -9.3 0.0
S 1.259 0.754 -1.113 1.259 0.754 -1.113 4.5 10.1 -8.0 0.0
H -3.160 0.782 1.308 -3.160 0.782 1.308 0.0 0.0 -0.1 0.0
H -3.352 2.346 0.543 -3.352 2.346 0.543 0.5 -0.4 -0.1 0.0
H 0.639 -2.193 0.865 0.639 -2.193 0.865 22.6 42.3 -36.0 0.0
H 2.979 -2.326 -0.360 2.979 -2.326 -0.360 -3.7 -0.2 2.2 0.0
H 3.398 -0.161 -1.791 3.398 -0.161 -1.791 -0.2 1.3 -0.6 0.0

Sum of the work: 9.2 kcal/mol. Energy above the relaxed shape: 9.6 kcal/mol

# OC[C@@H](CBr)C1CCC1

22
positions, relaxed positions, forces, work
O 1.985 -1.206 -1.220 1.974 -1.166 -1.195 -36.0 34.6 28.2 1.2
C 1.948 -0.415 0.042 1.974 -0.412 0.014 37.4 5.0 -47.5 1.2
C 0.749 0.519 -0.014 0.791 0.536 -0.024 46.4 32.4 4.3 1.2
C 0.867 1.519 -1.201 0.864 1.497 -1.194 -12.8 -19.2 12.1 0.3
Br 2.378 2.719 -1.040 2.370 2.731 -1.051 0.4 0.2 0.9 0.0
C -0.514 -0.230 -0.070 -0.522 -0.227 -0.095 -34.4 -20.1 -16.5 0.3
C -0.913 -1.164 1.116 -0.904 -1.132 1.099 3.0 21.8 -14.8 0.5
C -2.354 -0.665 0.917 -2.370 -0.681 0.910 -42.7 -37.1 27.1 0.5
C -1.853 0.530 0.170 -1.844 0.543 0.129 5.1 16.8 -39.4 0.9
H 2.811 -1.637 -1.245 2.798 -1.651 -1.249 30.2 -15.6 -0.7 -0.1
H 2.958 0.118 0.128 2.901 0.156 0.115 -36.0 -9.2 -0.6 0.9
H 1.859 -1.091 0.854 1.876 -1.075 0.879 -3.9 -14.4 19.7 0.1
H 0.802 1.113 0.926 0.802 1.112 0.907 -4.1 -6.2 -9.3 0.1
H 1.009 0.947 -2.119 1.004 0.969 -2.132 -1.6 6.3 1.1 0.1
H -0.028 2.147 -1.239 -0.017 2.129 -1.246 6.7 -3.0 -3.3 0.1
H -0.586 -0.800 -1.015 -0.569 -0.800 -1.023 1.8 5.3 8.0 0.0
H -0.686 -2.211 1.019 -0.678 -2.194 1.027 0.5 -7.3 2.7 0.0
H -0.488 -0.727 2.001 -0.488 -0.739 2.028 5.1 -2.4 15.4 0.2
H -2.980 -0.480 1.841 -2.964 -0.499 1.801 16.0 -5.9 -23.0 0.6
H -2.912 -1.410 0.280 -2.909 -1.364 0.255 10.5 22.1 10.8 0.4
H -2.412 0.887 -0.727 -2.404 0.871 -0.744 7.8 -8.7 14.0 0.0
H -1.680 1.399 0.788 -1.685 1.395 0.792 0.4 4.5 10.4 0.0

Sum of the work: 8.5 kcal/mol. Energy above the relaxed shape: 8.6 kcal/mol